**Effects of one substituent (computed, gas phase, 298.15 K, ±0.6 kcal/mol)**

Bond dissociation enthalpy

substituent: molecule, product, bond dissociation enthalpy (kcal/mol)
- 4-aminophenyl: Nc1ccc(COCOCc2cccs2)cc1, Nc1ccc([CH]OCOCc2cccs2)cc1 + [H], 84.9
- methylsulfinyl: CS(=O)COCOCc1cccs1, CS(=O)[CH]OCOCc1cccs1 + [H], 94.6
- H: COCOCc1cccs1, [CH2]OCOCc1cccs1 + [H], 97.0
- phenoxy: c1ccc(OCOCOCc2cccs2)cc1, [CH](OCOCc1cccs1)Oc1ccccc1 + [H], 98.4
- acetoxy: CC(=O)OCOCOCc1cccs1, CC(=O)O[CH]OCOCc1cccs1 + [H], 99.3

- acetamido: CC(=O)Nc1cccc(C(=O)OCS(C)(=O)=O)c1, CC(=O)Nc1[c]c(C(=O)OCS(C)(=O)=O)ccc1 + [H], 112.9
- acetyl: CC(=O)c1cccc(C(=O)OCS(C)(=O)=O)c1, CC(=O)c1[c]c(C(=O)OCS(C)(=O)=O)ccc1 + [H], 113.3
- bromo: CS(=O)(=O)COC(=O)c1cccc(Br)c1, CS(=O)(=O)COC(=O)c1[c]c(Br)ccc1 + [H], 115.6
- chloro: CS(=O)(=O)COC(=O)c1cccc(Cl)c1, CS(=O)(=O)COC(=O)c1[c]c(Cl)ccc1 + [H], 115.8
- nitro: CS(=O)(=O)COC(=O)c1cccc([N+](=O)[O-])c1, CS(=O)(=O)COC(=O)c1[c]c([N+](=O)[O-])ccc1 + [H], 116.2

Hydrolysis of the C(=O)-N bond with O

substituent: molecule, product, reaction enthalpy (kcal/mol)
- aminomethyl: CC(C)CNC(=O)OCCN, CC(C)CN + NCCOC(=O)O, 9.2
- ethyl: CCCOC(=O)NCC(C)C, CC(C)CN + CCCOC(=O)O, 9.3
- methyl: CCOC(=O)NCC(C)C, CC(C)CN + CCOC(=O)O, 9.3
- methoxy: COCOC(=O)NCC(C)C, CC(C)CN + COCOC(=O)O, 9.8
- formyl: CC(C)CNC(=O)OCC=O, CC(C)CN + O=CCOC(=O)O, 11.0